Electron affinities of radicals, calculated (gas phase, 298.15 K, ±0.5 kcal/mol):

radical                 anion                    electron affinity (kcal/mol)
[O]c1cnc(C2CC2)nc1      [O-]c1cnc(C2CC2)nc1      62.0
Oc1ncc([S])cn1          Oc1ncc([S-])cn1          62.7
[S]c1ncc(Cc2ccccc2)cn1  [S-]c1ncc(Cc2ccccc2)cn1  64.3
[S]c1cnc(S)nc1          [S-]c1cnc(S)nc1          66.6
[S]c1ncc(-c2ccccc2)cn1  [S-]c1ncc(-c2ccccc2)cn1  66.8
[S]c1cnc(-c2ccccc2)nc1  [S-]c1cnc(-c2ccccc2)nc1  67.3
[S]c1ncc(Cl)cn1         [S-]c1ncc(Cl)cn1         69.3
[S]c1ncc(S)cn1          [S-]c1ncc(S)cn1          69.3
[O]c1cnc(F)nc1          [O-]c1cnc(F)nc1          69.5
[O]c1ncc(S)cn1          [O-]c1ncc(S)cn1          75.8